# Electron affinities of radicals, calculated (gas phase, 298.15 K, machine-learned potential, ±2 kJ/mol)

| radical | anion | electron affinity (kJ/mol) |
| --- | --- | --- |
| C#CC[C](CCF)C(C)=O | C#CC[C-](CCF)C(C)=O | 189 |
| C#CCC(CCF)C([CH2])=O | C#CCC(CCF)C([CH2-])=O | 220 |
| [C]#CCC(CCF)C(C)(C)C | [C-]#CCC(CCF)C(C)(C)C | 303 |
| [C]#CCC(CCF)C(C)=O | [C-]#CCC(CCF)C(C)=O | 321 |